## Enthalpies of homolysis (computed, isolated molecules, 298.15 K, ±0.02 eV)

### Fc1ccnc(Cc2ccccc2)n1

bond: radicals formed | enthalpy of homolysis (eV)
C-F: fluorine atom, [F] + [c]1ccnc(Cc2ccccc2)n1 | 5.467
C-C: Fc1ccn[c]n1 + benzyl radical, [CH2]c1ccccc1 | 3.948
C-C: [CH2]c1nccc(F)n1 + phenyl radical, [c]1ccccc1 | 4.041
C-H: Fc1[c]cnc(Cc2ccccc2)n1 + hydrogen atom, [H] | 5.056
C-H: Fc1c[c]nc(Cc2ccccc2)n1 + hydrogen atom, [H] | 4.679
C-H: Fc1ccnc([CH]c2ccccc2)n1 + hydrogen atom, [H] | 3.564
C-H: Fc1ccnc(Cc2[c]cccc2)n1 + hydrogen atom, [H] | 4.903
C-H: Fc1ccnc(Cc2c[c]ccc2)n1 + hydrogen atom, [H] | 4.882
C-H: Fc1ccnc(Cc2cc[c]cc2)n1 + hydrogen atom, [H] | 4.895

### Fc1ccnc(F)n1

C-F: fluorine atom, [F] + Fc1n[c]ccn1 | 5.493
C-F: Fc1ccn[c]n1 + fluorine atom, [F] | 5.616
C-H: Fc1[c]cnc(F)n1 + hydrogen atom, [H] | 5.122
C-H: Fc1c[c]nc(F)n1 + hydrogen atom, [H] | 4.747

### Fc1ccncn1

C-F: fluorine atom, [F] + [c]1ccncn1 | 5.467
C-H: Fc1[c]cncn1 + hydrogen atom, [H] | 5.038
C-H: Fc1c[c]ncn1 + hydrogen atom, [H] | 4.694
C-H: Fc1ccn[c]n1 + hydrogen atom, [H] | 4.757

### N#CCc1ccnc(CC(=O)O)n1

C-C: [C]#N + [CH2]c1ccnc(CC(=O)O)n1 | 4.738
C-C: [CH2]C#N + O=C(O)Cc1n[c]ccn1 | 3.984
C-C: N#CCc1ccn[c]n1 + [CH2]C(=O)O | 4.230
C-C: [CH2]c1nccc(CC#N)n1 + O=[C]O | 3.559
C-O: N#CCc1ccnc(C[C]=O)n1 + hydroxyl radical, [OH] | 4.732
C-H: N#C[CH]c1ccnc(CC(=O)O)n1 + hydrogen atom, [H] | 3.733
C-H: N#CCc1[c]cnc(CC(=O)O)n1 + hydrogen atom, [H] | 5.022
C-H: N#CCc1c[c]nc(CC(=O)O)n1 + hydrogen atom, [H] | 4.661
C-H: N#CCc1ccnc([CH]C(=O)O)n1 + hydrogen atom, [H] | 3.824
O-H: N#CCc1ccnc(CC([O])=O)n1 + hydrogen atom, [H] | 4.781

### N#CCc1ncccn1

C-C: [C]#N + [CH2]c1ncccn1 | 4.717
C-C: [CH2]C#N + [c]1ncccn1 | 4.031
C-H: N#C[CH]c1ncccn1 + hydrogen atom, [H] | 3.729
C-H: N#CCc1n[c]ccn1 + hydrogen atom, [H] | 4.654
C-H: N#CCc1nc[c]cn1 + hydrogen atom, [H] | 4.987

### N#Cc1ccc(-c2ccnc(C(F)F)n2)cc1

C-C: [C]#N + FC(F)c1nccc(-c2cc[c]cc2)n1 | 5.770
C-C: N#Cc1cc[c]cc1 + FC(F)c1n[c]ccn1 | 4.982
C-C: N#Cc1ccc(-c2ccn[c]n2)cc1 + F[CH]F | 4.384
C-F: N#Cc1ccc(-c2ccnc([CH]F)n2)cc1 + fluorine atom, [F] | 4.650
C-H: N#Cc1[c]cc(-c2ccnc(C(F)F)n2)cc1 + hydrogen atom, [H] | 4.976
C-H: N#Cc1c[c]c(-c2ccnc(C(F)F)n2)cc1 + hydrogen atom, [H] | 4.868
C-H: N#Cc1ccc(-c2[c]cnc(C(F)F)n2)cc1 + hydrogen atom, [H] | 4.917
C-H: N#Cc1ccc(-c2c[c]nc(C(F)F)n2)cc1 + hydrogen atom, [H] | 4.694
C-H: N#Cc1ccc(-c2ccnc([C](F)F)n2)cc1 + hydrogen atom, [H] | 4.098